## Bond dissociation enthalpies (calculated, isolated molecules, 298.15 K, from a machine-learned potential, ±0.02 eV)

### CSc1csc(C=O)n1

bond: radicals formed | bond dissociation enthalpy (eV)
C-S: [CH3] + O=Cc1nc([S])cs1 | 2.979
C-S: C[S] + O=Cc1n[c]cs1 | 3.842
C-C: CSc1cs[c]n1 + [CH]=O | 4.221
C-H: [CH2]Sc1csc(C=O)n1 + [H] | 4.123
C-H: CSc1[c]sc(C=O)n1 + [H] | 5.139
C-H: CSc1csc([C]=O)n1 + [H] | 4.013

### CSc1csc(Cl)n1

C-S: [CH3] + [S]c1csc(Cl)n1 | 2.924
C-S: C[S] + Clc1n[c]cs1 | 3.838
C-Cl: CSc1cs[c]n1 + [Cl] | 4.020
C-H: [CH2]Sc1csc(Cl)n1 + [H] | 4.114
C-H: CSc1[c]sc(Cl)n1 + [H] | 5.174

### CSc1csc(N)n1

C-S: [CH3] + Nc1nc([S])cs1 | 2.822
C-S: C[S] + Nc1n[c]cs1 | 3.829
C-N: CSc1cs[c]n1 + [NH2] | 4.580
C-H: [CH2]Sc1csc(N)n1 + [H] | 4.107
C-H: CSc1[c]sc(N)n1 + [H] | 4.983
N-H: CSc1csc([NH])n1 + [H] | 3.664

### CSc1csc(SC)n1

C-S: [CH3] + CSc1nc([S])cs1 | 2.857
C-S: C[S] + CSc1n[c]cs1 | 3.832
C-S: CSc1cs[c]n1 + C[S] | 3.774
C-S: CSc1csc([S])n1 + [CH3] | 2.824
C-H: [CH2]Sc1csc(SC)n1 + [H] | 4.111
C-H: CSc1[c]sc(SC)n1 + [H] | 5.169
C-H: [CH2]Sc1nc(SC)cs1 + [H] | 4.141

### CSc1cscn1

C-S: [CH3] + [S]c1cscn1 | 2.934
C-S: C[S] + [c]1cscn1 | 3.825
C-H: [CH2]Sc1cscn1 + [H] | 4.107
C-H: CSc1[c]scn1 + [H] | 5.188
C-H: CSc1cs[c]n1 + [H] | 4.827

### CSc1nc(Br)cs1

C-S: [CH3] + [S]c1nc(Br)cs1 | 2.956
C-S: C[S] + Brc1cs[c]n1 | 3.823
C-Br: CSc1n[c]cs1 + [Br] | 3.558
C-H: [CH2]Sc1nc(Br)cs1 + [H] | 4.153
C-H: CSc1nc(Br)[c]s1 + [H] | 5.202

### CSc1nc(C)cs1

C-S: [CH3] + Cc1csc([S])n1 | 2.917
C-S: C[S] + Cc1cs[c]n1 | 3.764
C-C: CSc1n[c]cs1 + [CH3] | 4.635
C-H: [CH2]Sc1nc(C)cs1 + [H] | 4.134
C-H: [CH2]c1csc(SC)n1 + [H] | 3.897
C-H: CSc1nc(C)[c]s1 + [H] | 5.134

### CSc1nc(C=O)cs1

C-S: [CH3] + O=Cc1csc([S])n1 | 2.999
C-S: C[S] + O=Cc1cs[c]n1 | 3.803
C-C: CSc1n[c]cs1 + [CH]=O | 4.357
C-H: [CH2]Sc1nc(C=O)cs1 + [H] | 4.153
C-H: CSc1nc([C]=O)cs1 + [H] | 4.000
C-H: CSc1nc(C=O)[c]s1 + [H] | 5.205